Bond lengths and angles (computed, isolated molecules, atoms numbered as in the SMILES, hydrogens last)

CN(C)c1ccncc1C(=O)O:

bond: length (Å)
C1-N2: 1.470
N2-C3: 1.458
N2-C4: 1.427
C4:C5: 1.391
C5:C6: 1.389
C6:N7: 1.334
N7:C8: 1.332
C8:C9: 1.395
C9-C10: 1.503
C10=O11: 1.202
C10-O12: 1.337
C9:C4: 1.401
C1-H13: 1.088
C1-H14: 1.095
C1-H15: 1.086
C3-H16: 1.087
C3-H17: 1.095
C3-H18: 1.088
C5-H19: 1.079
C6-H20: 1.082
C8-H21: 1.081
O12-H22: 0.983

angle: value (degrees)
C1-N2-C3: 110.4
C1-N2-C4: 111.5
C3-N2-C4: 114.8
N2-C4-C5: 122.6
N2-C4-C9: 119.7
C5-C4-C9: 117.7
C4-C5-C6: 119.1
C5-C6-N7: 124.1
C6-N7-C8: 116.4
N7-C8-C9: 124.6
C8-C9-C10: 116.6
C8-C9-C4: 118.1
C10-C9-C4: 125.2
C9-C10-O11: 121.9

FC(F)(F)[C@@H]1C[C@@H]1CO[C@@H]1Cc2cnsc2C1:

bond: length (Å)
F1-C2: 1.337
C2-F3: 1.342
C2-F4: 1.341
C2-C5: 1.491
C5-C6: 1.501
C6-C7: 1.502
C7-C8: 1.497
C8-O9: 1.414
O9-C10: 1.407
C10-C11: 1.552
C11-C12: 1.501
C12:C13: 1.414
C13:N14: 1.322
N14:S15: 1.654
S15:C16: 1.695
C16-C17: 1.496
C7-C5: 1.504
C17-C10: 1.541
C16:C12: 1.369
C5-H18: 1.080
C6-H19: 1.078
C6-H20: 1.080
C7-H21: 1.081
C8-H22: 1.097
C8-H23: 1.092
C10-H24: 1.098
C11-H25: 1.089
C11-H26: 1.093
C13-H27: 1.081
C17-H28: 1.088
C17-H29: 1.092

angle: value (degrees)
F1-C2-F3: 107.0
F1-C2-F4: 106.8
F1-C2-C5: 112.1
F3-C2-F4: 106.6
F3-C2-C5: 113.4
F4-C2-C5: 110.5
C2-C5-C6: 120.6
C2-C5-C7: 123.7
C6-C5-C7: 59.9
C5-C6-C7: 60.1
C6-C7-C8: 120.3
C6-C7-C5: 59.9
C8-C7-C5: 123.0
C7-C8-O9: 108.1

FC(F)(F)[C@@H]1C[C@H]1CO[C@@H]1Cc2cnsc2C1:

bond: length (Å)
F1-C2: 1.342
C2-F3: 1.342
C2-F4: 1.339
C2-C5: 1.486
C5-C6: 1.503
C6-C7: 1.499
C7-C8: 1.502
C8-O9: 1.411
O9-C10: 1.417
C10-C11: 1.550
C11-C12: 1.501
C12:C13: 1.413
C13:N14: 1.322
N14:S15: 1.654
S15:C16: 1.695
C16-C17: 1.497
C7-C5: 1.498
C17-C10: 1.543
C16:C12: 1.367
C5-H18: 1.080
C6-H19: 1.079
C6-H20: 1.078
C7-H21: 1.081
C8-H22: 1.096
C8-H23: 1.097
C10-H24: 1.094
C11-H25: 1.089
C11-H26: 1.092
C13-H27: 1.081
C17-H28: 1.091
C17-H29: 1.088

angle: value (degrees)
F1-C2-F3: 106.9
F1-C2-F4: 107.0
F1-C2-C5: 112.3
F3-C2-F4: 106.8
F3-C2-C5: 111.6
F4-C2-C5: 111.9
C2-C5-C6: 119.4
C2-C5-C7: 119.0
C6-C5-C7: 59.9
C5-C6-C7: 59.9
C6-C7-C8: 121.0
C6-C7-C5: 60.2
C8-C7-C5: 119.3
C7-C8-O9: 109.0

COc1coc(NC(C)=O)n1:

bond: length (Å)
C1-O2: 1.419
O2-C3: 1.335
C3:C4: 1.353
C4:O5: 1.392
O5:C6: 1.341
C6-N7: 1.369
N7-C8: 1.393
C8-C9: 1.497
C8=O10: 1.211
C6:N11: 1.292
N11:C3: 1.383
C1-H12: 1.091
C1-H13: 1.091
C1-H14: 1.084
C4-H15: 1.070
N7-H16: 1.008
C9-H17: 1.084
C9-H18: 1.088
C9-H19: 1.088

angle: value (degrees)
C1-O2-C3: 113.3
O2-C3-C4: 131.3
O2-C3-N11: 118.0
C4-C3-N11: 110.7
C3-C4-O5: 106.3
C4-O5-C6: 103.9
O5-C6-N7: 114.2
O5-C6-N11: 116.0
N7-C6-N11: 129.7
C6-N7-C8: 129.7
N7-C8-C9: 118.0
N7-C8-O10: 118.0
C9-C8-O10: 124.0
C6-N11-C3: 103.0

NCCc1nnc(C(F)(F)F)s1:

bond: length (Å)
N1-C2: 1.461
C2-C3: 1.522
C3-C4: 1.494
C4:N5: 1.305
N5:N6: 1.366
N6:C7: 1.296
C7-C8: 1.502
C8-F9: 1.323
C8-F10: 1.339
C8-F11: 1.336
C7:S12: 1.717
S12:C4: 1.728
N1-H13: 1.012
N1-H14: 1.010
C2-H15: 1.090
C2-H16: 1.094
C3-H17: 1.093
C3-H18: 1.089

angle: value (degrees)
N1-C2-C3: 109.3
C2-C3-C4: 113.4
C3-C4-N5: 121.7
C3-C4-S12: 124.2
N5-C4-S12: 114.0
C4-N5-N6: 112.9
N5-N6-C7: 111.5
N6-C7-C8: 121.6
N6-C7-S12: 115.6
C8-C7-S12: 122.7
C7-C8-F9: 111.9
C7-C8-F10: 110.4
C7-C8-F11: 111.1
F9-C8-F10: 108.3

CSc1cccc(N(O)[P@@](C)C/C=N/O)c1:

bond: length (Å)
C1-S2: 1.795
S2-C3: 1.759
C3:C4: 1.401
C4:C5: 1.382
C5:C6: 1.394
C6:C7: 1.391
C7-N8: 1.413
N8-O9: 1.413
N8-P10: 1.712
P10-C11: 1.820
P10-C12: 1.874
C12-C13: 1.491
C13=N14: 1.274
N14-O15: 1.398
C7:C16: 1.404
C16:C3: 1.388
C1-H17: 1.088
C1-H18: 1.088
C1-H19: 1.087
C4-H20: 1.081
C5-H21: 1.081
C6-H22: 1.077
O9-H23: 0.974
C11-H24: 1.088
C11-H25: 1.091
C11-H26: 1.087
C12-H27: 1.093
C12-H28: 1.090
C13-H29: 1.087
O15-H30: 0.960
C16-H31: 1.078

angle: value (degrees)
C1-S2-C3: 102.7
S2-C3-C4: 116.4
S2-C3-C16: 123.5
C4-C3-C16: 120.1
C3-C4-C5: 119.2
C4-C5-C6: 121.5
C5-C6-C7: 119.2
C6-C7-N8: 121.4
C6-C7-C16: 119.8
N8-C7-C16: 118.8
C7-N8-O9: 113.3
C7-N8-P10: 120.0
O9-N8-P10: 118.6
N8-P10-C11: 99.8